A distorted molecule, calculated positions (Å), relaxed positions (Å), forces (kcal/mol/Å, ±0.2) and work on the way back, half of force times distance (kcal/mol). Atoms in the order of the SMILES, hydrogens last

# CC#C[C@@H]1C[C@@H]1[N+](=O)[O-]

C1: at (-0.729, 3.027, -0.288); relaxed (-0.766, 3.045, -0.211); force (-95.4, 55.9, 126.8); work (7.1)
C2: at (-0.778, 1.697, 0.136); relaxed (-0.728, 1.619, 0.088); force (19.4, -160.7, 22.7); work (6.2)
C3: at (-0.680, 0.471, 0.404); relaxed (-0.676, 0.438, 0.332); force (-0.6, 103.1, -30.2); work (-0.6)
C4: at (-0.540, -0.931, 0.622); relaxed (-0.615, -0.970, 0.606); force (-77.8, -37.8, 0.6); work (3.6)
C5: at (0.629, -1.576, 1.182); relaxed (0.615, -1.585, 1.218); force (34.8, -4.4, 23.3); work (0.2)
C6: at (0.322, -1.912, -0.236); relaxed (0.292, -1.882, -0.203); force (35.9, 128.6, 40.4); work (2.1)
N7: at (1.128, -1.242, -1.268); relaxed (1.106, -1.269, -1.254); force (-20.8, -57.5, 4.5); work (1.0)
O8: at (1.870, -0.354, -0.948); relaxed (1.856, -0.356, -0.955); force (10.6, 20.3, -8.6); work (-0.1)
O9: at (0.979, -1.776, -2.370); relaxed (0.950, -1.718, -2.382); force (10.8, 21.0, -3.8); work (0.5)
H10: at (-1.809, 3.370, -0.388); relaxed (-1.779, 3.362, -0.449); force (31.7, -3.0, -14.4); work (0.9)
H11: at (-0.431, 3.617, 0.663); relaxed (-0.415, 3.627, 0.639); force (-0.3, -11.4, -37.6); work (0.4)
H12: at (-0.123, 3.227, -1.044); relaxed (-0.128, 3.268, -1.064); force (54.8, 19.8, -77.2); work (1.0)
H13: at (-1.541, -1.443, 0.879); relaxed (-1.559, -1.434, 0.855); force (37.1, 20.4, -9.1); work (-0.1)
H14: at (1.459, -0.895, 1.381); relaxed (1.447, -0.916, 1.374); force (-2.5, -10.8, -5.5); work (0.1)
H15: at (0.502, -2.382, 1.892); relaxed (0.489, -2.387, 1.928); force (-0.4, 2.7, 0.1); work (0.0)
H16: at (-0.033, -2.794, -0.489); relaxed (-0.085, -2.838, -0.524); force (-37.3, -86.1, -32.0); work (3.4)

Sum of the work: 25.9 kcal/mol. Energy above the relaxed shape: 25.5 kcal/mol